Geometry and vibrations (computed, gas phase, Å, at the energy minimum)

**NN(c1nnc(Br)cc1Cl)C(F)(F)F, C5H3BrClF3N4**

17
NN(c1nnc(Br)cc1Cl)C(F)(F)F
N -1.840 1.431 -0.772
N -1.371 0.253 -0.139
C 0.038 0.052 -0.160
N 0.791 1.137 -0.156
N 2.120 1.061 -0.225
C 2.669 -0.136 -0.284
Br 4.545 -0.186 -0.353
C 1.957 -1.337 -0.322
C 0.588 -1.239 -0.270
Cl -0.387 -2.636 -0.399
C -1.975 0.153 1.147
F -1.446 -0.873 1.811
F -1.787 1.245 1.897
F -3.277 -0.035 1.037
H -1.926 1.226 -1.756
H -1.157 2.170 -0.643
H 2.457 -2.288 -0.414

Frequencies (harmonic, cm-1): 43, 55, 71, 148, 151, 163, 166, 245, 254, 315, 350, 373, 395, 430, 442, 456, 543, 549, 586, 636, 672, 683, 744, 788, 849, 908, 913, 977, 1098, 1113, 1160, 1190, 1212, 1265, 1286, 1311, 1341, 1360, 1417, 1553, 1583, 1688, 3230, 3482, 3595
Zero-point energy: 250.0 kJ/mol
Entropy at 298.15 K (vibrations below 60 cm^-1 counted as 60): 477.5 J/(mol K)
Rotational constants (GHz): 0.980, 0.225, 0.201

**C#C[C@H]1CCO[C@@H](C#C)[C@H]1C(F)F, C10H10F2O**

23
C#C[C@H]1CCO[C@@H](C#C)[C@H]1C(F)F
C -0.109 1.691 2.185
C 0.134 0.648 1.632
C 0.430 -0.646 1.009
C -0.804 -1.559 1.018
C -1.809 -1.102 -0.019
O -1.229 -1.127 -1.319
C -0.157 -0.214 -1.456
C -0.620 1.183 -1.416
C -0.997 2.327 -1.426
C 0.951 -0.529 -0.436
C 2.098 0.445 -0.545
F 3.109 0.051 0.276
F 2.589 0.429 -1.814
H -0.322 2.616 2.662
H 1.222 -1.110 1.599
H -1.257 -1.558 2.009
H -0.491 -2.578 0.784
H -2.662 -1.773 -0.067
H -2.168 -0.093 0.208
H 0.246 -0.396 -2.451
H -1.330 3.335 -1.425
H 1.344 -1.509 -0.714
H 1.833 1.470 -0.293

Frequencies (harmonic, cm-1): 74, 83, 91, 119, 126, 172, 180, 258, 295, 324, 351, 370, 403, 473, 521, 562, 567, 615, 624, 644, 650, 661, 682, 767, 812, 853, 887, 967, 985, 1011, 1061, 1100, 1110, 1118, 1143, 1166, 1182, 1241, 1260, 1287, 1302, 1333, 1360, 1374, 1383, 1385, 1398, 1420, 1447, 1482, 1512, 2170, 2172, 3024, 3051, 3060, 3068, 3093, 3109, 3123, 3125, 3460, 3461
Zero-point energy: 467.2 kJ/mol
Entropy at 298.15 K (vibrations below 60 cm^-1 counted as 60): 455.2 J/(mol K)
Rotational constants (GHz): 0.970, 0.727, 0.659

**OCC[C@H]1COCc2c1ccc(B(O)O)c2O, C11H15BO5**

32
OCC[C@H]1COCc2c1ccc(B(O)O)c2O
O 4.412 2.061 -0.432
C 3.203 2.345 0.258
C 2.209 1.264 -0.109
C 0.892 1.362 0.667
C 0.057 2.565 0.250
O -0.438 2.387 -1.062
C -1.440 1.390 -1.095
C -1.030 0.133 -0.375
C 0.072 0.110 0.468
C 0.421 -1.079 1.119
C -0.332 -2.218 0.923
C -1.460 -2.235 0.084
B -2.283 -3.536 -0.120
O -1.994 -4.743 0.442
O -3.393 -3.489 -0.929
C -1.793 -1.030 -0.551
O -2.861 -0.897 -1.375
H 5.024 2.783 -0.285
H 3.369 2.343 1.341
H 2.826 3.331 -0.025
H 2.001 1.306 -1.179
H 2.675 0.298 0.091
H 1.119 1.452 1.735
H 0.645 3.480 0.236
H -0.777 2.704 0.949
H -2.369 1.778 -0.658
H -1.637 1.177 -2.143
H 1.280 -1.095 1.777
H -0.036 -3.122 1.444
H -1.211 -4.739 0.992
H -3.834 -4.338 -1.001
H -3.316 -1.749 -1.438

Frequencies (harmonic, cm-1): 32, 39, 49, 57, 94, 136, 159, 167, 232, 252, 255, 260, 294, 300, 329, 372, 394, 436, 453, 484, 501, 517, 540, 559, 591, 630, 638, 652, 680, 723, 749, 783, 812, 822, 867, 895, 952, 964, 981, 1000, 1025, 1035, 1046, 1067, 1085, 1101, 1147, 1166, 1168, 1219, 1229, 1235, 1242, 1260, 1263, 1300, 1310, 1325, 1329, 1364, 1366, 1381, 1393, 1402, 1411, 1422, 1461, 1483, 1494, 1498, 1510, 1532, 1542, 1623, 1670, 2985, 2989, 2994, 3016, 3040, 3052, 3104, 3110, 3114, 3146, 3181, 3689, 3858, 3859, 3894
Zero-point energy: 686.5 kJ/mol
Entropy at 298.15 K (vibrations below 60 cm^-1 counted as 60): 533.8 J/(mol K)
Rotational constants (GHz): 0.949, 0.240, 0.204

**[SiH3]c1ccc(C2CCC2)cc1, C10H14Si**

25
[SiH3]c1ccc(C2CCC2)cc1
Si 2.836 3.362 -0.605
C 1.579 2.032 -0.270
C 1.575 0.833 -0.994
C 0.652 -0.168 -0.724
C -0.305 -0.009 0.280
C -1.305 -1.083 0.573
C -2.176 -1.668 -0.569
C -2.100 -3.037 0.140
C -0.831 -2.531 0.858
C -0.309 1.184 1.001
C 0.615 2.188 0.731
H 3.225 3.332 -2.029
H 4.053 3.171 0.210
H 2.259 4.680 -0.272
H 2.299 0.681 -1.786
H 0.675 -1.082 -1.305
H -1.958 -0.758 1.385
H -3.151 -1.217 -0.740
H -1.617 -1.681 -1.505
H -2.019 -3.928 -0.477
H -2.924 -3.161 0.841
H 0.063 -2.759 0.278
H -0.667 -2.813 1.895
H -1.048 1.329 1.780
H 0.577 3.105 1.306

Frequencies (harmonic, cm-1): 21, 41, 76, 101, 173, 175, 259, 302, 335, 401, 458, 524, 555, 640, 660, 669, 691, 752, 766, 792, 837, 862, 898, 925, 937, 944, 950, 958, 974, 975, 991, 1022, 1040, 1042, 1110, 1140, 1145, 1204, 1211, 1231, 1252, 1254, 1261, 1272, 1286, 1299, 1333, 1388, 1433, 1485, 1493, 1518, 1541, 1599, 1650, 2242, 2249, 2253, 3054, 3061, 3065, 3069, 3117, 3122, 3135, 3160, 3160, 3177, 3179
Zero-point energy: 543.7 kJ/mol
Entropy at 298.15 K (vibrations below 60 cm^-1 counted as 60): 437.4 J/(mol K)
Rotational constants (GHz): 3.405, 0.410, 0.390